Conformers, calculated (isolated molecules, atoms numbered as in the SMILES, hydrogens last, from a machine-learned potential, ±0.1 kcal/mol)

CN[C@]1([N+](=O)[O-])C[C@@H]2CCCC[C@@H]2C1:

conformer: shape | ΔE (kcal/mol)
1: C1-N2-C3-N4 -60°; N2-C3-N4-O5 -32°; C7 on C8 axial; C14 on C13 equatorial | 0.00
2: C1-N2-C3-N4 62°; N2-C3-N4-O5 -139° | 2.36
3: C1-N2-C3-N4 -65°; N2-C3-N4-O5 -25° | 3.61
4: C1-N2-C3-N4 -77°; N2-C3-N4-O5 -71°; C7 on C8 equatorial; C14 on C13 axial | 5.79
5: C1-N2-C3-N4 177°; N2-C3-N4-O5 -51° | 7.49

C#Cc1ccc(/C(N)=C(/O)Cl)c2c1CC[C@H](C(F)(F)F)O2:

1: C5-C6-C7-N8 125°; C6-C7-N8-H25 -57°; C7-C9-O10-H27 0°; C15-C16-C17-F18 62° | 0.00
2: C5-C6-C7-N8 121°; C6-C7-N8-H25 -57°; C7-C9-O10-H27 0°; C15-C16-C17-F18 -66° | 0.78
3: C5-C6-C7-N8 53°; C6-C7-N8-H25 49°; C7-C9-O10-H27 147°; C15-C16-C17-F18 -179° | 1.97
4: C5-C6-C7-N8 54°; C6-C7-N8-H25 46°; C7-C9-O10-H27 -142°; C15-C16-C17-F18 53° | 3.37